Calculated positions (Å), a relaxed molecule. Atoms in the order of the SMILES, hydrogens last

O=C(O)[C@@H]1C[C@@H]1[C@H]1CO1

Angles: O1–C2–O3 123°, O1–C2–C4 126°, O3–C2–C4 112°, C2–C4–C5 118°, C2–C4–C6 119°, C5–C4–C6 59°, C4–C5–C6 61°, C4–C6–C5 60°, C4–C6–C7 121°, C5–C6–C7 120°, C6–C7–C8 120°, C6–C7–O9 115°, C8–C7–O9 59°, C7–C8–O9 59°, C7–O9–C8 61°

17
O=C(O)[C@@H]1C[C@@H]1[C@H]1CO1
O 2.073 0.972 0.303
C 1.658 0.082 1.004
O 1.995 -0.034 2.302
C 0.740 -0.995 0.583
C 0.624 -1.282 -0.891
C -0.518 -0.625 -0.194
C -0.855 0.790 -0.477
C -2.206 1.155 -0.901
O -1.773 1.398 0.440
H 2.580 0.709 2.496
H 0.644 -1.811 1.280
H 1.229 -0.654 -1.528
H 0.527 -2.313 -1.191
H -1.373 -1.242 0.048
H -0.031 1.429 -0.767
H -2.356 2.042 -1.502
H -2.954 0.378 -1.003